Heats of reaction (calculated, isolated molecules, 298.15 K, from a machine-learned potential, ±2 kJ/mol):

reaction	type	heat of reaction (kJ/mol)
CSSC(F)Cl + Cl = CSSCF + ClCl	reverse of the chlorination of a saturated carbon	118.8
CS + FCS = CSSCF + [H][H]	reverse of the cleavage of the disulfide with hydrogen	18.5
FCSSCCl + Cl = CSSCF + ClCl	reverse of the chlorination of a saturated carbon	108.2
CSSC=O + [H][H] = CSSCO	reverse of the loss of hydrogen from the alcohol	-55.3
CSSC(O)Cl + Cl = CSSCO + ClCl	reverse of the chlorination of a saturated carbon	132.5
CS + OCS = CSSCO + [H][H]	reverse of the cleavage of the disulfide with hydrogen	19.6
OCSSCCl + Cl = CSSCO + ClCl	reverse of the chlorination of a saturated carbon	117.8
CC(=O)OCS + CS = CSSCOC(C)=O + [H][H]	reverse of the cleavage of the disulfide with hydrogen	22.7
CC(=O)OCSSCCl + Cl = CSSCOC(C)=O + ClCl	reverse of the chlorination of a saturated carbon	110.9
CSSCOC(=O)CCl + Cl = CSSCOC(C)=O + ClCl	reverse of the chlorination of a saturated carbon	95.3
CC + CSSCOC=O = CSSCOC(C)=O + C	reverse of the exchange of groups with methane	-43.7
CSSC(Cl)OC(F)(F)F + Cl = CSSCOC(F)(F)F + ClCl	reverse of the chlorination of a saturated carbon	111.9
FC(F)(F)OCSSCCl + Cl = CSSCOC(F)(F)F + ClCl	reverse of the chlorination of a saturated carbon	108.0
CS + FC(F)(F)OCS = CSSCOC(F)(F)F + [H][H]	reverse of the cleavage of the disulfide with hydrogen	18.3
CP(C)CS + CS = CSSCP(C)C + [H][H]	reverse of the cleavage of the disulfide with hydrogen	17.8
CP(C)CSSCCl + Cl = CSSCP(C)C + ClCl	reverse of the chlorination of a saturated carbon	112.1
CSSC(Cl)P(C)C + Cl = CSSCP(C)C + ClCl	reverse of the chlorination of a saturated carbon	117.7
SCSSCCl + Cl = CSSCS + ClCl	reverse of the chlorination of a saturated carbon	113.3
CS + SCS = CSSCS + [H][H]	reverse of the cleavage of the disulfide with hydrogen	16.4
CSSC(S)Cl + Cl = CSSCS + ClCl	reverse of the chlorination of a saturated carbon	112.8
CS + CS(=O)(=O)CS = CSSCS(C)(=O)=O + [H][H]	reverse of the cleavage of the disulfide with hydrogen	20.6
CS(=O)(=O)CSSCCl + Cl = CSSCS(C)(=O)=O + ClCl	reverse of the chlorination of a saturated carbon	112.0
CSSC(Cl)S(C)(=O)=O + Cl = CSSCS(C)(=O)=O + ClCl	reverse of the chlorination of a saturated carbon	98.8